# Conformers of O[C@@H](c1cccnc1)N1C[C@@H](CC2CCCCC2)CCCC[C@@H]1Cl, computed (isolated molecules, atoms numbered as in the SMILES, hydrogens last, machine-learned potential, ±0.1 kcal/mol)

conformer: shape | ΔE (kcal/mol)
1: H25-O1-C2-C3 178°; O1-C2-C3-C4 -152°; O1-C2-N9-C10 -67°; C10-C11-C12-C13 -160°; C11-C12-C13-C14 71°; C12 on C13 equatorial | 0.00
2: H25-O1-C2-C3 179°; O1-C2-C3-C4 -150°; O1-C2-N9-C10 -69°; C10-C11-C12-C13 -159°; C11-C12-C13-C14 69°; C12 on C13 equatorial | 0.01
3: H25-O1-C2-C3 -76°; O1-C2-C3-C4 12°; O1-C2-N9-C10 66°; C10-C11-C12-C13 -176°; C11-C12-C13-C14 179°; C12 on C13 equatorial | 1.37
4: H25-O1-C2-C3 -171°; O1-C2-C3-C4 -155°; O1-C2-N9-C10 -74°; C10-C11-C12-C13 -54°; C11-C12-C13-C14 -180°; C12 on C13 equatorial | 2.35
5: H25-O1-C2-C3 -47°; O1-C2-C3-C4 74°; O1-C2-N9-C10 -180°; C10-C11-C12-C13 -173°; C11-C12-C13-C14 63°; C12 on C13 equatorial | 2.49